Reaction enthalpies from bond strengths, computed (isolated molecules, 298.15 K, bond dissociation enthalpies in kJ/mol, ±1.9 kJ/mol)

NC(O)CCF + ammonia, N -> NCF + CC(N)O: ΔH 9.0 kJ/mol
  broken: C-C in NC(O)CCF 390.3, N-H in ammonia, N 448.6
  formed: C-N in NCF 401.0, C-H in CC(N)O 428.9

C#CCNCCN + methane, C -> CNCCN + propyne, C#CC: ΔH 13.1 kJ/mol
  broken: N-C in C#CCNCCN 296.4, C-H in methane, C 438.0
  formed: N-C in CNCCN 338.4, C-H in propyne, C#CC 382.9